## Deprotonation enthalpies (calculated, gas phase, 298.15 K, ±2 kJ/mol)

### CN(C)C(CCN)CCC(C)(C)C

ion formed: atom, deprotonation enthalpy (kJ/mol)
CN(C)C(CC[NH-])CCC(C)(C)C: N, 1642.9

### NCc1ccc(C=O)[nH]1

NCc1ccc(C=O)[n-]1: N, 1433.9